Relaxed molecules: computed positions (Å); atoms in no particular order

atom x y z
H1 2.548 0.013 -3.948
C2 1.868 -1.731 -1.850
C3 3.334 -0.732 -3.845
H4 -2.027 -0.039 -0.850
O5 1.488 -2.529 -4.333
H6 0.766 0.392 2.367
C7 -1.166 1.266 2.668
C8 -3.449 2.313 2.910
S9 2.581 -2.294 -3.365
C10 1.507 -1.469 0.418
H11 -3.539 3.325 2.515
H12 1.652 -1.634 1.475
H13 3.822 -0.904 -4.802
H14 -0.920 1.627 3.659
C15 2.286 -2.081 -0.595
C16 -1.771 0.339 0.130
S17 0.513 -0.676 -1.807
H18 -3.689 1.233 0.428
H19 -4.433 1.848 2.845
C20 -0.214 0.561 1.944
C21 -0.505 0.081 0.665
H22 3.107 -2.760 -0.415
C23 -2.713 1.052 0.858
H24 -3.176 2.387 3.960
C25 -2.428 1.527 2.139
H26 4.059 -0.436 -3.090
C27 0.501 -0.679 -0.083

SMILES: Cc1ccc(-c2ccc([S@](C)=O)s2)cc1


atom x y z
C1 -0.936 -1.703 3.408
H2 -1.210 0.607 -2.357
C3 -2.432 -1.555 1.441
C4 -2.239 -2.056 2.846
C5 -0.904 0.327 -1.356
H6 -3.011 -1.653 3.503
H7 -2.728 -0.645 -1.043
H8 2.614 3.035 -1.413
H9 4.473 1.854 -2.187
H10 2.805 1.635 -0.361
H11 -3.386 -1.806 0.993
H12 0.888 1.725 -2.769
C13 0.419 0.767 -0.956
C14 -1.533 -0.846 0.746
H15 3.644 0.460 -2.315
H16 0.774 0.513 0.036
C17 1.219 1.476 -1.765
C18 2.587 1.944 -1.390
H19 -2.339 -3.142 2.879
N20 0.098 -1.412 3.834
C21 -1.771 -0.386 -0.608
N22 3.558 1.466 -2.376
H23 -0.586 -0.606 1.214

SMILES: N#CC/C=C/C=C\C=C\CN